## Calculated bonds broken and formed (isolated molecules, 298.15 K, bond dissociation enthalpies in kJ/mol, from a machine-learned potential, ±1.9 kJ/mol)

CS(=O)(=O)CCF + O -> CS(=O)(=O)C(O)CF + [H][H]; broken C-H in CS(=O)(=O)CCF 432, O-H in O 496; formed C-O in CS(=O)(=O)C(O)CF 407, H-H in [H][H] 435; ΔH 928 - 842 = 86 kJ/mol